Isomers (computed, isolated molecules, 298.15 K, ±1.1 kJ/mol):

**C6H10FNS**

isomer: relative enthalpy (kJ/mol)
C=C[C@H](N/C=C\F)SC: 0.0
C=C[C@H](N/C=C/F)SC: 13.6

**C12H7FN8OS**

O=C(Cc1ncc(F)nn1)c1ccc(/N=C/c2nnns2)cn1: 0.0
O=C(Cc1ncc(F)nn1)c1ccc(/N=C\c2nnns2)cn1: 7.2